Geometry and vibrations (calculated, gas phase, Å, at the energy minimum)

O=C(Nc1ccn[nH]1)[C@H]1CC[C@@H]2CCCC[C@@H]2CCO1, C15H23N3O2

43
C15H23N3O2
O 3.5779 1.2735 0.4746
C 2.4622 1.4679 0.0156
N 1.8815 2.6872 -0.0714
C 2.4658 3.8779 0.3433
C 1.9679 5.1631 0.3072
C 3.0060 5.9364 0.8619
N 4.0531 5.1988 1.2103
N 3.6987 3.9396 0.8826
C 1.6124 0.3143 -0.5030
C 1.4612 -0.7305 0.6000
C 0.7692 -2.0307 0.1746
C -0.7277 -2.1259 0.4893
C -1.3210 -3.3988 -0.1130
C -2.7521 -3.6322 0.3603
C -3.6326 -2.4196 0.0782
C -3.0149 -1.1530 0.6639
C -1.5899 -0.8981 0.1534
C -1.6322 -0.4698 -1.3153
C -0.3130 0.0077 -1.9045
O 0.3965 0.8462 -0.9954
H 0.9630 2.7135 -0.4837
H 1.0098 5.4832 -0.0597
H 3.0305 7.0004 1.0207
H 4.3023 3.1492 1.0339
H 2.1783 -0.1284 -1.3318
H 2.4750 -0.9434 0.9379
H 0.9373 -0.2776 1.4459
H 1.2476 -2.8613 0.6975
H 0.9484 -2.2230 -0.8858
H -0.7986 -2.2275 1.5803
H -1.3003 -3.3282 -1.2057
H -0.6929 -4.2524 0.1521
H -3.1674 -4.5240 -0.1111
H -2.7399 -3.8198 1.4382
H -4.6288 -2.5724 0.4956
H -3.7631 -2.3069 -1.0012
H -2.9820 -1.2519 1.7529
H -3.6437 -0.2874 0.4446
H -1.1915 -0.0465 0.7092
H -2.0124 -1.2683 -1.9563
H -2.3529 0.3486 -1.3875
H -0.5077 0.5981 -2.8012
H 0.3204 -0.8282 -2.1976

Frequencies (harmonic, cm-1): 21, 43, 61, 75, 95, 117, 152, 174, 175, 194, 229, 260, 303, 307, 325, 349, 361, 370, 392, 422, 445, 470, 488, 520, 588, 596, 605, 619, 645, 682, 708, 721, 736, 766, 800, 819, 836, 848, 862, 888, 892, 913, 932, 933, 959, 978, 990, 1026, 1034, 1042, 1052, 1061, 1063, 1077, 1082, 1107, 1112, 1114, 1141, 1154, 1162, 1174, 1208, 1234, 1243, 1249, 1253, 1272, 1287, 1290, 1297, 1315, 1316, 1329, 1332, 1360, 1365, 1369, 1373, 1378, 1384, 1389, 1392, 1396, 1417, 1422, 1432, 1439, 1481, 1487, 1491, 1496, 1499, 1500, 1510, 1517, 1535, 1556, 1655, 1734, 2979, 3001, 3012, 3019, 3019, 3028, 3032, 3032, 3038, 3047, 3050, 3060, 3067, 3069, 3074, 3076, 3083, 3102, 3105, 3254, 3273, 3613, 3642
Zero-point energy: 237.2 kcal/mol
Entropy at 298.15 K (vibrations below 60 cm^-1 counted as 60): 558.8 J/(mol K)
Rotational constants (GHz): 0.927, 0.141, 0.133

O=C(Nc1ccn[nH]1)N(/C=N/O)c1cnccn1, C9H9N7O2

27
C9H9N7O2
O 1.5018 -0.1858 0.5449
C 0.4025 0.2219 0.2132
N -0.0912 1.4343 0.5437
C 0.5964 2.3512 1.3346
C 0.1873 3.5962 1.7616
C 1.2797 4.0643 2.5170
N 2.2761 3.1888 2.5559
N 1.8350 2.1463 1.8230
N -0.4529 -0.5856 -0.5725
C -1.7723 -0.3128 -0.9164
N -2.3718 0.7748 -0.6245
O -3.6720 0.7459 -1.1508
C 0.0127 -1.8868 -0.9228
C 1.2963 -2.0855 -1.4463
N 1.7113 -3.2940 -1.7977
C 0.8452 -4.3005 -1.6337
C -0.4299 -4.0906 -1.1400
N -0.8518 -2.8744 -0.7769
H -1.0375 1.6628 0.2553
H -0.7485 4.0825 1.5554
H 1.3784 5.0039 3.0321
H 2.3847 1.3161 1.6851
H -2.2663 -1.1017 -1.4672
H -4.0388 1.5820 -0.8557
H 1.9786 -1.2605 -1.5755
H 1.1790 -5.2887 -1.9165
H -1.1319 -4.9043 -1.0252

Frequencies (harmonic, cm-1): 36, 49, 59, 75, 90, 122, 129, 149, 204, 260, 272, 290, 325, 337, 377, 386, 419, 429, 456, 539, 598, 621, 663, 682, 687, 715, 750, 761, 766, 775, 789, 867, 890, 911, 933, 950, 957, 989, 991, 1032, 1038, 1053, 1066, 1099, 1119, 1185, 1215, 1245, 1261, 1280, 1311, 1324, 1329, 1349, 1372, 1436, 1441, 1463, 1508, 1530, 1584, 1589, 1624, 1669, 1707, 1751, 3189, 3197, 3206, 3226, 3255, 3275, 3428, 3655, 3847
Zero-point energy: 124.6 kcal/mol
Entropy at 298.15 K (vibrations below 60 cm^-1 counted as 60): 524.5 J/(mol K)
Rotational constants (GHz): 0.716, 0.250, 0.191

O=C(Nc1ccn[nH]1)N(/C=N\O)c1cnccn1, C9H9N7O2

27
C9H9N7O2
O 0.5813 -1.0692 -2.1850
C 0.2740 -0.5866 -1.1094
N -0.9928 -0.3530 -0.7105
C -2.1091 -0.6231 -1.4960
C -3.4405 -0.4371 -1.1921
C -4.1111 -0.8838 -2.3472
N -3.2720 -1.3069 -3.2839
N -2.0493 -1.1371 -2.7397
N 1.2934 -0.2430 -0.1808
C 2.5873 -0.5876 -0.6282
N 3.5395 -1.0486 0.0846
O 3.1783 -1.2046 1.4228
C 1.1400 0.5840 0.9502
C 2.2078 1.3951 1.3809
N 2.1025 2.1806 2.4364
C 0.9281 2.1765 3.0837
C -0.1272 1.4025 2.6497
N -0.0229 0.6007 1.5815
H -1.1256 -0.0418 0.2467
H -3.8536 -0.0432 -0.2815
H -5.1708 -0.9141 -2.5313
H -1.2065 -1.3878 -3.2262
H 2.7741 -0.5041 -1.6856
H 3.9700 -1.5914 1.8043
H 3.1491 1.3967 0.8503
H 0.8381 2.8149 3.9503
H -1.0818 1.4119 3.1561

Frequencies (harmonic, cm-1): 29, 45, 64, 87, 96, 105, 110, 196, 220, 242, 286, 318, 341, 384, 404, 424, 430, 478, 538, 581, 596, 628, 668, 707, 713, 718, 752, 760, 765, 777, 838, 854, 865, 889, 893, 933, 949, 956, 983, 1034, 1043, 1054, 1065, 1101, 1117, 1177, 1195, 1223, 1254, 1262, 1320, 1324, 1339, 1366, 1378, 1396, 1437, 1448, 1512, 1530, 1575, 1592, 1629, 1662, 1706, 1749, 3193, 3202, 3211, 3251, 3254, 3274, 3432, 3657, 3836
Zero-point energy: 125.0 kcal/mol
Entropy at 298.15 K (vibrations below 60 cm^-1 counted as 60): 516.2 J/(mol K)
Rotational constants (GHz): 0.797, 0.262, 0.206

O=C(Nc1ccnc(/C=N\O)n1)c1cnc(Cl)c2c1OCC2, C13H10ClN5O3

32
C13H10ClN5O3
O -0.9768 2.4486 0.9687
C -0.2822 1.6383 0.3883
N -0.5245 0.2850 0.3934
C -1.5444 -0.3855 1.0455
C -2.5355 0.2286 1.8190
C -3.4631 -0.6201 2.3873
N -3.4378 -1.9472 2.2263
C -2.4459 -2.4319 1.4676
C -2.3605 -3.8794 1.2552
N -3.1276 -4.8149 1.7003
O -4.1866 -4.4700 2.4842
N -1.4984 -1.7051 0.8690
C 0.9151 2.0595 -0.3912
C 1.2187 3.4264 -0.4399
N 2.2492 3.9627 -1.0895
C 3.0547 3.1302 -1.7387
Cl 4.4047 3.8201 -2.5619
C 2.8722 1.7646 -1.7849
C 1.7871 1.2394 -1.0993
O 1.7096 -0.1057 -1.1979
C 2.6768 -0.5316 -2.2032
C 3.6513 0.6394 -2.3973
H 0.1042 -0.3193 -0.1186
H -2.5647 1.2945 1.9554
H -4.2638 -0.2280 2.9992
H -1.5409 -4.2222 0.6410
H -4.1843 -3.4919 2.5881
H 0.5674 4.1090 0.0881
H 2.1159 -0.7461 -3.1106
H 3.1389 -1.4394 -1.8319
H 3.8815 0.8073 -3.4467
H 4.5899 0.4848 -1.8651

Frequencies (harmonic, cm-1): 18, 34, 51, 53, 87, 99, 105, 147, 153, 170, 187, 214, 243, 247, 250, 306, 320, 389, 406, 437, 470, 502, 519, 520, 535, 565, 630, 635, 688, 694, 716, 725, 736, 750, 793, 796, 832, 853, 876, 881, 888, 896, 937, 949, 967, 984, 994, 1010, 1016, 1018, 1055, 1083, 1126, 1158, 1204, 1218, 1239, 1249, 1254, 1281, 1310, 1316, 1331, 1337, 1356, 1390, 1403, 1454, 1470, 1476, 1497, 1530, 1562, 1578, 1621, 1624, 1627, 1646, 1653, 1753, 3065, 3083, 3122, 3162, 3195, 3206, 3209, 3272, 3358, 3546
Zero-point energy: 144.8 kcal/mol
Entropy at 298.15 K (vibrations below 60 cm^-1 counted as 60): 579.9 J/(mol K)
Rotational constants (GHz): 0.739, 0.102, 0.090

O=C(Nc1ccnc(F)c1)[C@]12CCC[C@H]1Cc1nccnc12, C16H15FN4O

37
C16H15FN4O
O -1.8099 -0.3311 -1.3184
C -0.8419 0.0316 -0.6809
N -0.5825 1.3290 -0.3322
C -1.3455 2.4603 -0.6101
C -2.5234 2.4541 -1.3653
C -3.1712 3.6623 -1.5585
N -2.7541 4.8409 -1.0740
C -1.6494 4.7988 -0.3755
F -1.2208 5.9652 0.1142
C -0.8930 3.6744 -0.0988
C 0.2645 -0.9416 -0.2738
C 1.3770 -0.8960 -1.3624
C 1.8254 -2.3487 -1.4921
C 0.5039 -3.1069 -1.4012
C -0.2269 -2.4280 -0.2382
C 0.1637 -3.0079 1.1447
C 0.7822 -1.8667 1.8853
N 1.2500 -1.9060 3.1271
C 1.7730 -0.7553 3.5688
C 1.8262 0.3942 2.7895
N 1.3577 0.4259 1.5356
C 0.8329 -0.7153 1.1001
H 0.2347 1.4679 0.2530
H -2.9121 1.5406 -1.7781
H -4.0843 3.6920 -2.1369
H 0.0078 3.7508 0.4922
H 0.9403 -0.5639 -2.3059
H 2.1697 -0.2001 -1.0905
H 2.3734 -2.5390 -2.4131
H 2.4752 -2.6183 -0.6551
H -0.0620 -2.9608 -2.3227
H 0.6229 -4.1785 -1.2445
H -1.3040 -2.4579 -0.3768
H 0.8814 -3.8252 1.0510
H -0.6964 -3.3995 1.6868
H 2.1619 -0.7487 4.5777
H 2.2538 1.3074 3.1791

Frequencies (harmonic, cm-1): 24, 31, 49, 59, 78, 95, 166, 183, 197, 213, 227, 253, 271, 305, 317, 364, 407, 449, 470, 474, 500, 512, 542, 564, 580, 595, 622, 659, 666, 722, 731, 742, 767, 772, 791, 835, 858, 862, 869, 875, 877, 895, 921, 934, 953, 977, 985, 997, 998, 1004, 1009, 1058, 1070, 1077, 1086, 1127, 1132, 1153, 1172, 1184, 1189, 1200, 1223, 1249, 1264, 1272, 1296, 1305, 1310, 1326, 1331, 1342, 1350, 1353, 1362, 1369, 1433, 1443, 1481, 1490, 1497, 1499, 1512, 1526, 1579, 1588, 1622, 1651, 1665, 1758, 3034, 3048, 3049, 3051, 3095, 3103, 3105, 3112, 3121, 3186, 3189, 3203, 3207, 3268, 3462
Zero-point energy: 184.5 kcal/mol
Entropy at 298.15 K (vibrations below 60 cm^-1 counted as 60): 556.8 J/(mol K)
Rotational constants (GHz): 0.521, 0.173, 0.143